Relaxed molecules: calculated positions (Å); atoms in the order of the SMILES, hydrogens last

## CC(=O)CC/N=C/[N+](=O)[O-]

18
CC(=O)CC/N=C/[N+](=O)[O-]
C 2.556 -0.720 0.804
C 1.213 -0.808 0.136
O 1.084 -0.762 -1.068
C 0.013 -0.962 1.050
C -1.302 -0.726 0.331
N -1.427 0.697 0.045
C -1.421 1.033 -1.157
N -1.532 2.474 -1.496
O -1.649 2.698 -2.695
O -1.502 3.302 -0.610
H 2.654 -1.482 1.577
H 2.640 0.250 1.295
H 3.347 -0.821 0.068
H 0.113 -0.286 1.900
H 0.041 -1.979 1.452
H -2.128 -0.992 0.989
H -1.349 -1.338 -0.572
H -1.348 0.424 -2.052

## CS(=O)(=O)[C@@H]1C[C@H]1/C=C\C(N)=O

23
CS(=O)(=O)[C@@H]1C[C@H]1/C=C\C(N)=O
C 2.139 -1.471 0.319
S 2.337 -0.445 -1.100
O 2.986 -1.203 -2.129
O 2.890 0.808 -0.669
C 0.682 -0.143 -1.608
C 0.332 1.246 -2.045
C -0.153 0.750 -0.713
C -1.568 0.389 -0.545
C -2.204 0.155 0.611
C -1.548 0.165 1.942
N -2.413 0.232 2.990
O -0.341 0.082 2.110
H 1.669 -2.402 0.012
H 1.536 -0.947 1.057
H 3.143 -1.662 0.690
H 0.220 -0.988 -2.096
H 1.128 1.974 -2.030
H -0.383 1.328 -2.850
H 0.364 1.122 0.158
H -2.148 0.317 -1.459
H -3.263 -0.066 0.586
H -2.024 0.316 3.912
H -3.382 0.447 2.852

## CN(C)/C(O)=C/C(=O)CN

22
CN(C)/C(O)=C/C(=O)CN
C -1.676 0.689 -2.705
N -1.404 0.570 -1.285
C -2.242 1.319 -0.373
C -0.299 -0.038 -0.827
O 0.443 -0.642 -1.731
C 0.079 -0.058 0.517
C 1.246 -0.764 0.884
O 1.980 -1.361 0.057
C 1.615 -0.843 2.357
N 3.007 -1.144 2.632
H -2.719 0.439 -2.894
H -1.490 1.708 -3.050
H -1.039 0.007 -3.254
H -1.723 2.192 0.027
H -2.565 0.692 0.457
H -3.122 1.653 -0.915
H 1.213 -1.054 -1.194
H -0.498 0.450 1.268
H 1.336 0.087 2.851
H 0.991 -1.626 2.796
H 3.580 -0.363 2.338
H 3.287 -1.915 2.038

## C=C/C=C(\CO)C(=O)CC(C)=O

24
C=C/C=C(\CO)C(=O)CC(C)=O
C -2.692 1.596 1.937
C -1.592 1.853 1.217
C -1.012 0.850 0.346
C 0.100 0.985 -0.409
C 0.950 2.227 -0.487
O 2.232 2.032 0.086
C 0.621 -0.157 -1.186
O 1.720 -0.087 -1.720
C -0.179 -1.446 -1.295
C 0.035 -2.310 -0.057
C 1.365 -3.002 0.043
O -0.828 -2.420 0.783
H -3.120 2.339 2.595
H -3.180 0.632 1.884
H -1.116 2.820 1.296
H -1.531 -0.102 0.344
H 0.491 3.047 0.057
H 1.042 2.528 -1.534
H 2.667 1.381 -0.473
H -1.243 -1.255 -1.403
H 0.203 -1.966 -2.171
H 1.509 -3.389 1.047
H 2.171 -2.324 -0.232
H 1.384 -3.827 -0.671

## C=C[C@@H](CCl)O/C=C/SC

21
C=C[C@@H](CCl)O/C=C/SC
C -2.005 0.302 0.594
C -1.307 -0.755 0.996
C -0.392 -1.551 0.111
C -0.932 -2.947 -0.166
Cl -1.035 -3.891 1.339
O -0.240 -0.981 -1.182
C 0.641 0.039 -1.322
C 1.328 0.666 -0.360
S 2.545 1.847 -0.799
C 1.852 3.313 -0.006
H -2.667 0.819 1.275
H -1.929 0.678 -0.417
H -1.393 -1.117 2.013
H 0.592 -1.647 0.580
H -0.267 -3.477 -0.840
H -1.929 -2.890 -0.593
H 0.759 0.307 -2.363
H 1.196 0.442 0.690
H 1.723 3.143 1.061
H 0.900 3.579 -0.457
H 2.564 4.122 -0.153

## OB(O)[C@@H]1O[C@H]1C(F)(F)F

14
OB(O)[C@@H]1O[C@H]1C(F)(F)F
O 1.853 1.702 0.418
B 1.293 0.630 1.031
O 1.384 0.452 2.369
C 0.499 -0.423 0.174
O 0.571 -0.177 -1.264
C -0.656 0.034 -0.611
C -1.753 -0.927 -0.977
F -2.272 -0.621 -2.169
F -2.739 -0.852 -0.077
F -1.334 -2.186 -1.028
H 1.757 1.637 -0.537
H 1.882 1.150 2.800
H 0.512 -1.477 0.422
H -0.999 1.060 -0.549